Calculated conformers (isolated molecules, atoms numbered as in the SMILES, hydrogens last, ±0.4 kJ/mol):

**C=C[C@@H]1CC[C@](N)([Si](C)(C)C)CC[C@H]1C(N)=O**

conformer: shape | relative energy (kJ/mol)
1: C1-C2-C3-C4 12°; C5-C6-N7-H26 -50°; C5-C6-Si8-C9 -48°; C13-C14-C15-N16 -105°; C14-C15-N16-H42 -178° | 0.00
2: C1-C2-C3-C4 -127°; C5-C6-N7-H26 -170°; C5-C6-Si8-C9 62°; C13-C14-C15-N16 -104°; C14-C15-N16-H42 -17° | 0.19
3: C1-C2-C3-C4 -115°; C5-C6-N7-H26 -171°; C5-C6-Si8-C9 66°; C13-C14-C15-N16 64°; C14-C15-N16-H42 -172° | 5.08
4: C1-C2-C3-C4 109°; C5-C6-N7-H26 -178°; C5-C6-Si8-C9 -61°; C13-C14-C15-N16 -168°; C14-C15-N16-H42 -171° | 6.22
5: C1-C2-C3-C4 -12°; C5-C6-N7-H26 -53°; C5-C6-Si8-C9 57°; C13-C14-C15-N16 -61°; C14-C15-N16-H42 -5° | 9.49

**C=C[C@@H](N/C=C/C1CCC1)[Si](C)(C)C**

1: C1-C2-C3-N4 -14°; C2-C3-N4-C5 -69°; C3-N4-C5-C6 -10°; C5-C6-C7-C8 -128°; C2-C3-Si11-C12 44° | 0.00
2: C1-C2-C3-N4 147°; C2-C3-N4-C5 -75°; C3-N4-C5-C6 12°; C5-C6-C7-C8 -126°; C2-C3-Si11-C12 71° | 0.61
3: C1-C2-C3-N4 143°; C2-C3-N4-C5 -63°; C3-N4-C5-C6 -14°; C5-C6-C7-C8 -128°; C2-C3-Si11-C12 55° | 3.12
4: C1-C2-C3-N4 -6°; C2-C3-N4-C5 -149°; C3-N4-C5-C6 12°; C5-C6-C7-C8 129°; C2-C3-Si11-C12 -68° | 6.91
5: C1-C2-C3-N4 134°; C2-C3-N4-C5 -59°; C3-N4-C5-C6 143°; C5-C6-C7-C8 134°; C2-C3-Si11-C12 -66° | 12.78

**CC(C)c1cc(C(=O)O)ccc1P(C)C**

1: C1-C2-C4-C5 60°; C5-C6-C7-O8 0°; C6-C7-O9-H24 -180°; C11-C12-P13-C14 -105° | 0.00
2: C1-C2-C4-C5 62°; C5-C6-C7-O8 0°; C6-C7-O9-H24 180°; C11-C12-P13-C14 -51° | 4.98
3: C1-C2-C4-C5 116°; C5-C6-C7-O8 180°; C6-C7-O9-H24 -180°; C11-C12-P13-C14 50° | 11.99
4: C1-C2-C4-C5 65°; C5-C6-C7-O8 179°; C6-C7-O9-H24 180°; C11-C12-P13-C14 125° | 14.76
5: C1-C2-C4-C5 -34°; C5-C6-C7-O8 179°; C6-C7-O9-H24 -180°; C11-C12-P13-C14 175° | 24.96

**C=CC(=C)OC**

1: C1-C2-C3-C4 180°; C2-C3-O5-C6 180° | 0.00
2: C1-C2-C3-C4 29°; C2-C3-O5-C6 -179° | 10.19
3: C1-C2-C3-C4 39°; C2-C3-O5-C6 53° | 26.04

**Cc1ccc(CC(=S)OCN)cc1**

1: C4-C5-C6-C7 88°; C5-C6-C7-S8 -99°; C6-C7-O9-C10 -174°; C7-O9-C10-N11 74°; O9-C10-N11-H23 -67° | 0.00
2: C4-C5-C6-C7 81°; C5-C6-C7-S8 -102°; C6-C7-O9-C10 -175°; C7-O9-C10-N11 -77°; O9-C10-N11-H23 66° | 1.56
3: C4-C5-C6-C7 93°; C5-C6-C7-S8 99°; C6-C7-O9-C10 175°; C7-O9-C10-N11 76°; O9-C10-N11-H23 58° | 1.57
4: C4-C5-C6-C7 95°; C5-C6-C7-S8 100°; C6-C7-O9-C10 174°; C7-O9-C10-N11 -177°; O9-C10-N11-H23 61° | 5.91
5: C4-C5-C6-C7 -83°; C5-C6-C7-S8 106°; C6-C7-O9-C10 176°; C7-O9-C10-N11 -174°; O9-C10-N11-H23 62° | 6.04

**COCCSSCCCO**

1: C1-O2-C3-C4 -180°; O2-C3-C4-S5 -63°; C3-C4-S5-S6 116°; C4-S5-S6-C7 -82°; S5-S6-C7-C8 -81°; hydrogen bond O10-H···O2 2.02 Å | 0.00
2: C1-O2-C3-C4 179°; O2-C3-C4-S5 -69°; C3-C4-S5-S6 75°; C4-S5-S6-C7 94°; S5-S6-C7-C8 -74°; hydrogen bond O10-H···O2 2.20 Å | 8.88
3: C1-O2-C3-C4 78°; O2-C3-C4-S5 180°; C3-C4-S5-S6 -66°; C4-S5-S6-C7 95°; S5-S6-C7-C8 86° | 13.06
4: C1-O2-C3-C4 -179°; O2-C3-C4-S5 177°; C3-C4-S5-S6 -67°; C4-S5-S6-C7 -93°; S5-S6-C7-C8 61° | 14.29
5: C1-O2-C3-C4 -177°; O2-C3-C4-S5 179°; C3-C4-S5-S6 -70°; C4-S5-S6-C7 -87°; S5-S6-C7-C8 -67° | 16.27